Reaction thermochemistry (calculated, gas phase, 298.15 K, ±0.03 eV):

reaction,type,reaction enthalpy (eV)
CC(=O)NCC=NCBr + ClCl (chlorine) -> CC(=O)NCC=NC(Cl)Br + Cl (hydrogen chloride),chlorination of a saturated carbon,-1.197
CC(=O)NCC=NCBr + C (methane) -> CC=NCBr + CNC(C)=O (N-methylacetamide),exchange of groups with methane,0.221
CC(=O)NCC=NCC#N + ClCl (chlorine) -> CC(=O)NCC=NC(Cl)C#N + Cl (hydrogen chloride),chlorination of a saturated carbon,-1.026
CC(=O)NCC=NCC#N + O (water) -> CC(=O)NCC=NCC(N)=O,addition of water to the C≡N bond,-0.946
CC(=O)NCC=NCC(C)C + ClCl (chlorine) -> CC(=O)NCC=NCC(C)CCl + Cl (hydrogen chloride),chlorination of a saturated carbon,-1.258
CC(=O)NCC=NCC(C)C + C (methane) -> CC (ethane) + CCCN=CCNC(C)=O,exchange of groups with methane,0.196
CC(=O)NCC=NCC(F)(F)F + [H][H] (hydrogen) -> CC(=O)NCCNCC(F)(F)F,hydrogenation of the C=N bond,-0.884
CC(=O)NCC=NCC(F)(F)F + ClCl (chlorine) -> O=C(CCl)NCC=NCC(F)(F)F + Cl (hydrogen chloride),chlorination of a saturated carbon,-1.146